## Calculated bond dissociation enthalpy by substituent (gas phase, 298.15 K, machine-learned potential, ±0.02 eV)

substituent	molecule	product	bond dissociation enthalpy (eV)
amino	NN1CCNCC1	NN1C[CH]NCC1 + [H]	4.019
ethyl	CCN1CCNCC1	CCN1C[CH]NCC1 + [H]	4.032
hydroxymethyl	OCN1CCNCC1	OCN1C[CH]NCC1 + [H]	4.028
carboxy	O=C(O)N1CCNCC1	O=C(O)N1C[CH]NCC1 + [H]	4.038
formyl	O=CN1CCNCC1	O=CN1C[CH]NCC1 + [H]	4.053

substituent	molecule	product	bond dissociation enthalpy (eV)
acetoxy	CC(=O)OCC(C)O	[CH2]OC(C)=O + C[CH]O	3.782
acetyl	CC(=O)CC(C)O	[CH2]C(C)=O + C[CH]O	3.617
carboxy	CC(O)CC(=O)O	C[CH]O + [CH2]C(=O)O	3.698
methoxy	COCC(C)O	[CH2]OC + C[CH]O	3.694
cyano	CC(O)CC#N	C[CH]O + [CH2]C#N	3.508

substituent	molecule	product	bond dissociation enthalpy (eV)
acetoxy	CC(=O)OCC(O)CCl	CC(=O)OC[C](O)CCl + [H]	3.908
benzyl	OC(CCl)CCc1ccccc1	O[C](CCl)CCc1ccccc1 + [H]	4.056
methyl	CCC(O)CCl	CC[C](O)CCl + [H]	4.050
phenyl	OC(CCl)Cc1ccccc1	O[C](CCl)Cc1ccccc1 + [H]	4.016
dimethylamino	CN(C)CC(O)CCl	CN(C)C[C](O)CCl + [H]	3.895